Bond dissociation enthalpies, computed (gas phase, 298.15 K, some bonds left out, ±0.5 kcal/mol):

**OC1COC(S)C1**

bond: radicals formed; bond dissociation enthalpy (kcal/mol)
- C-O: [OH] + SC1C[CH]CO1; 94.4
- C-S: OC1C[CH]OC1 + [SH]; 71.3
- O-H: [O]C1COC(S)C1 + [H]; 106.7
- C-H: O[C]1COC(S)C1 + [H]; 97.0
- C-H: OC1[CH]OC(S)C1 + [H]; 94.1
- C-H: OC1CO[C](S)C1 + [H]; 92.5
- S-H: OC1COC([S])C1 + [H]; 88.1
- C-H: OC1[CH]C(S)OC1 + [H]; 98.8

**CC1CCC(=O)C(O)C1**

- C-C: [CH3] + O=C1CC[CH]CC1O; 89.4
- C-O: CC1C[CH]C(=O)CC1 + [OH]; 89.8
- C-H: [CH2]C1CCC(=O)C(O)C1 + [H]; 102.3
- C-H: C[C]1CCC(=O)C(O)C1 + [H]; 97.5
- C-H: CC1[CH]CC(=O)C(O)C1 + [H]; 99.2
- C-H: CC1C[CH]C(=O)C(O)C1 + [H]; 92.4
- C-H: CC1CCC(=O)[C](O)C1 + [H]; 78.3
- O-H: CC1CCC(=O)C([O])C1 + [H]; 107.8
- C-H: CC1[CH]C(O)C(=O)CC1 + [H]; 100.0

**COC(=O)C1c2onnc2SC1N**

- C-O: C[O] + NC1Sc2nnoc2C1[C]=O; 101.5
- C-C: CO[C]=O + NC1[CH]c2onnc2S1; 72.5
- C-N: COC(=O)C1[CH]Sc2nnoc21 + [NH2]; 81.0
- C-H: [CH2]OC(=O)C1c2onnc2SC1N + [H]; 100.3
- C-H: COC(=O)[C]1c2onnc2SC1N + [H]; 78.6
- C-H: COC(=O)C1[C](N)Sc2nnoc21 + [H]; 90.1
- N-H: COC(=O)C1c2onnc2SC1[NH] + [H]; 101.6

**C=Cc1cccnc1C(F)(F)F**

- C-C: [CH]=C + FC(F)(F)c1[c]cccn1; 115.2
- C-C: C=Cc1[c]nccc1 + F[C](F)F; 100.9
- C-F: C=Cc1cccnc1[C](F)F + [F]; 119.0
- C-H: [CH]=Cc1cccnc1C(F)(F)F + [H]; 111.1
- C-H: C=[C]c1cccnc1C(F)(F)F + [H]; 102.7
- C-H: C=Cc1[c]ccnc1C(F)(F)F + [H]; 112.2
- C-H: C=Cc1c[c]cnc1C(F)(F)F + [H]; 113.6
- C-H: C=Cc1cc[c]nc1C(F)(F)F + [H]; 108.4

**NC(=O)CC(O)C[N+](=O)[O-]**

- C-N: [NH2] + O=[C]CC(O)C[N+](=O)[O-]; 102.1
- C-C: N[C]=O + [CH2]C(O)C[N+](=O)[O-]; 90.7
- C-C: [CH2]C(N)=O + O=[N+]([O-])C[CH]O; 85.1
- C-O: NC(=O)C[CH]C[N+](=O)[O-] + [OH]; 97.9
- C-C: NC(=O)C[CH]O + [CH2][N+](=O)[O-]; 87.2
- N-H: [NH]C(=O)CC(O)C[N+](=O)[O-] + [H]; 115.0
- C-H: NC(=O)[CH]C(O)C[N+](=O)[O-] + [H]; 97.9
- C-H: NC(=O)C[C](O)C[N+](=O)[O-] + [H]; 92.2
- O-H: NC(=O)CC([O])C[N+](=O)[O-] + [H]; 110.3
- C-H: NC(=O)CC(O)[CH][N+](=O)[O-] + [H]; 98.4
- C-N: [CH2]C(O)CC(N)=O + O=[N+][O-]; 63.0

**CS(=O)C(C=O)C=C[SiH3]**

- C-S: [CH3] + O=CC(C=C[SiH3])[S]=O; 55.5
- C-S: C[S]=O + O=C[CH]C=C[SiH3]; 32.8
- C-C: CS(=O)[CH]C=C[SiH3] + [CH]=O; 67.3
- C-C: CS(=O)[CH]C=O + [CH]=C[SiH3]; 90.6
- C-Si: [CH]=CC(C=O)S(C)=O + [SiH3]; 97.8
- C-H: [CH2]S(=O)C(C=O)C=C[SiH3] + [H]; 101.5
- C-H: CS(=O)[C](C=O)C=C[SiH3] + [H]; 79.9
- C-H: CS(=O)C([C]=O)C=C[SiH3] + [H]; 90.8
- C-H: CS(=O)C([C]=C[SiH3])C=O + [H]; 106.9
- C-H: CS(=O)C(C=O)C=[C][SiH3] + [H]; 103.7
- Si-H: CS(=O)C(C=O)C=C[SiH2] + [H]; 90.2